Heats of reaction (computed, gas phase, 298.15 K, machine-learned potential, ±3 kJ/mol)

reaction: ΔH (kJ/mol)
CN(C)C1CC1Br + N -> CN(C)C1CC1N + Br: 9.9
CN(C)C1CC1Br + ClCl -> CN(CCl)C1CC1Br + Cl: -140.0
CN(C)C1CC1Br -> CN(C)C1C=C1 + Br: 165.1
CN(C)C1CC1Br + [H][H] -> CC(CBr)N(C)C: -148.6
CN(C)C1CC1Br + Cl -> CN(C)C1CC1Cl + Br: 7.4
CN(C)C1CC1Br + ClCl -> CN(C)C1C(Cl)C1Br + Cl: -108.7
CN(C)C1CC1Br -> CN(C)C1=CC1 + Br: 147.0
CN(C)C1CC1Br + [H][H] -> CN(C)CCCBr: -151.1
CN(C)C1CC1N + ClCl -> CN(C)C1(Cl)CC1N + Cl: -138.0
CN(C)C1CC1N + ClCl -> CN(CCl)C1CC1N + Cl: -143.9
CN(C)C1CC1N + [H][H] -> CC(N)CN(C)C: -151.9
CN(C)C1CC1N + [H][H] -> CN(C)CCCN: -137.4
COC(=O)C1CC1C(F)(F)F + ClCl -> COC(=O)C1CC1(Cl)C(F)(F)F + Cl: -91.0
COC(=O)C1CC1C(F)(F)F + C -> COC(=O)C1CC1C + FC(F)F: 32.5
COC(=O)C1CC1C(F)(F)F + O -> CO + O=C(O)C1CC1C(F)(F)F: 22.0
COC(=O)C1CC1C(F)(F)F + ClCl -> COC(=O)C1(Cl)CC1C(F)(F)F + Cl: -82.4
COC(=O)C1CC1C(F)(F)F + C -> CC1CC1C(F)(F)F + COC=O: 42.0
COC(=O)C1CC1C(F)(F)F + [H][H] -> COC(=O)CC(C)C(F)(F)F: -148.9
COC(=O)C1CC1C(F)(F)F + [H][H] -> COC(=O)C(C)CC(F)(F)F: -144.0
COC(=O)C1CC1CCl + ClCl -> COC(=O)C1CC1C(Cl)Cl + Cl: -112.8
COC(=O)C1CC1CCl + O -> COC(=O)C1CC1CO + Cl: 24.0
COC(=O)C1CC1CCl + O -> CO + O=C(O)C1CC1CCl: 21.2
COC(=O)C1CC1CCl + [H][H] -> COC(=O)CC(C)CCl: -146.7
COC(=O)C1CC1CCl + ClCl -> COC(=O)C1(Cl)CC1CCl + Cl: -103.0
COC(=O)C1CC1CCl + C -> CC1CC1CCl + COC=O: 46.1
COC(=O)C1CC1CCl -> C=C1CC1C(=O)OC + Cl: 110.1
COC(=O)C1CC1CCl + [H][H] -> COC(=O)CCCCCl: -139.2
COC(=O)C1CC1OC + C -> COC1CC1C + COC=O: 50.4
COC(=O)C1CC1OC + [H][H] -> COC(=O)CC(C)OC: -150.6
COC(=O)C1CC1OC + ClCl -> COC(=O)C1C(Cl)C1OC + Cl: -104.7
COC(=O)C1CC1OC + [H][H] -> COCCCC(=O)OC: -141.1
COC(=O)C1CC1OC + ClCl -> COC(=O)C1CC1(Cl)OC + Cl: -117.6
COC(=O)C1CC1OC + O -> CO + COC1CC1C(=O)O: 20.4
COC(=O)C1CC1S + [H][H] -> COC(=O)CC(C)S: -149.3
COC(=O)C1CC1S + O -> CO + O=C(O)C1CC1S: 21.1
COC(=O)C1CC1S + C -> CC1CC1S + COC=O: 46.0
COC(=O)C1CC1S + ClCl -> COC(=O)C1C(S)C1Cl + Cl: -105.8
COC(=O)C1CC1S + ClCl -> COC(=O)C1(Cl)CC1S + Cl: -97.3
COC(=O)C1CC1S + [H][H] -> COC(=O)C(C)CS: -146.4
COC(=O)C1CC1c1ccc(F)cc1 + O[N+](=O)[O-] -> COC(=O)C1CC1c1ccc(F)cc1[N+](=O)[O-] + O: -111.4
COC(=O)C1CC1c1ccc(F)cc1 + [H][H] -> COC(=O)C(C)Cc1ccc(F)cc1: -141.2
COC(=O)C1CC1c1ccc(F)cc1 + C -> CC1CC1c1ccc(F)cc1 + COC=O: 47.6
COC(=O)C1CC1c1ccc(F)cc1 + O -> CO + O=C(O)C1CC1c1ccc(F)cc1: 23.1
COC(=O)C1CC1c1ccc(F)cc1 + [H][H] -> COC(=O)CCCc1ccc(F)cc1: -136.6
COC(=O)C1CC1c1ccc(F)cc1 + ClCl -> O=C(OCCl)C1CC1c1ccc(F)cc1 + Cl: -109.4
COC(=O)C1CC1c1ccc(F)cc1 + ClCl -> COC(=O)C1CC1c1ccc(F)c(Cl)c1 + Cl: -109.5
COC(=O)C1CC1c1ccc(F)cc1 + ClCl -> COC(=O)C1CC1(Cl)c1ccc(F)cc1 + Cl: -110.5
COC1CC1C(C)=O + [H][H] -> COC1CC1C(C)O: -46.5
COC1CC1C(C)=O + O -> COC1CC1C(C)(O)O: -14.0
COC1CC1C(C)=O + ClCl -> COC1C(Cl)C1C(C)=O + Cl: -106.5
COC1CC1C(C)=O + C -> CC=O + COC1CC1C: 53.7
COC1CC1C(C)=O + C#N -> COC1CC1C(C)(O)C#N: -37.0
COC1CC1C(C)=O + CO -> COC1CC1C(C)(O)OC: -25.9
COC1CC1C(C)=O + C -> CC + COC1CC1C=O: 46.4
COC1CC1C(C)=O + NO -> COC1CC1C(C)=NO + O: -34.2